**Bond strengths, calculated (gas phase, 298.15 K, some bonds left out, machine-learned potential, ±0.02 eV)**

C=CCC(=O)CP(C)C:

bond: radicals formed | bond dissociation enthalpy (eV)
C-C: [CH]=C + [CH2]C(=O)CP(C)C | 4.104
C-C: [CH2]C=C + CP(C)C[C]=O | 2.981
C-C: C=CC[C]=O + [CH2]P(C)C | 3.475
C-P: [CH2]C(=O)CC=C + C[P]C | 2.988
C-P: C=CCC(=O)C[P]C + [CH3] | 3.213
C-H: [CH]=CCC(=O)CP(C)C + [H] | 4.815
C-H: C=[C]CC(=O)CP(C)C + [H] | 4.711
C-H: C=C[CH]C(=O)CP(C)C + [H] | 3.503
C-H: C=CCC(=O)[CH]P(C)C + [H] | 3.872
C-H: [CH2]P(C)CC(=O)CC=C + [H] | 4.289

N#CC1CCN(C#N)C1:

C-C: [C]#N + N#CN1C[CH]CC1 | 5.022
C-N: N#CC1CC[N]C1 + [C]#N | 4.593
C-H: N#C[C]1CCN(C#N)C1 + [H] | 3.890
C-H: N#CC1[CH]CN(C#N)C1 + [H] | 4.312
C-H: N#CC1C[CH]N(C#N)C1 + [H] | 4.043
C-H: N#CC1[CH]N(C#N)CC1 + [H] | 4.035

C=CCCCC(=O)OO:

C-C: [CH]=C + [CH2]CCC(=O)OO | 4.394
C-C: [CH2]C=C + [CH2]CC(=O)OO | 3.294
C-C: [CH2]CC=C + [CH2]C(=O)OO | 3.779
C-O: C=CCCC[C]=O + [O]O | 3.599
O-O: C=CCCCC([O])=O + [OH] | 2.000
C-H: [CH]=CCCCC(=O)OO + [H] | 4.839
C-H: C=[C]CCCC(=O)OO + [H] | 4.678
C-H: C=C[CH]CCC(=O)OO + [H] | 3.732
C-H: C=CC[CH]CC(=O)OO + [H] | 4.358
C-H: C=CCC[CH]C(=O)OO + [H] | 4.105
O-H: C=CCCCC(=O)O[O] + [H] | 4.216

CC=CN=[N+]=[N-]:

C-C: [CH3] + [CH]=CN=[N+]=[N-] | 4.493
C-N: [CH]=CC + [N]=[N+]=[N-] | 3.757
C-H: [CH2]C=CN=[N+]=[N-] + [H] | 3.667
C-H: C[C]=CN=[N+]=[N-] + [H] | 4.814
C-H: CC=[C]N=[N+]=[N-] + [H] | 4.718